Proton affinities of NCC1CCC2CCC12 (computed, gas phase, 298.15 K, from a machine-learned potential, ±0.5 kcal/mol):

ion formed	atom	proton affinity (kcal/mol)
[NH3+]CC1CCC2CCC12	N	223.2